Isomers of C13H15NO2 (computed, isolated molecules, 298.15 K, from a machine-learned potential, ±1.1 kJ/mol)

isomer: enthalpy above the lowest of these (kJ/mol)
- C=C(C)/C=N\OC(=O)Cc1ccc(C)cc1: 16
- C=C(C)/C=N/OC(=O)Cc1ccc(C)cc1: 0